**Reaction enthalpies from bond strengths (computed, gas phase, 298.15 K, bond dissociation enthalpies in kJ/mol, machine-learned potential, ±2 kJ/mol)**

O=C(NCO)OCCl + methane (C) → chloromethane (CCl) + COC(=O)NCO; broken Cl-C in O=C(NCO)OCCl 338.4, C-H in methane (C) 438.0; formed Cl-C in chloromethane (CCl) 349.7, C-H in COC(=O)NCO 416.4; ΔH 776.4 - 766.1 = 10.3 kJ/mol

O=C(NCO)OCO + hydrogen bromide (Br) → O=C(NCO)OCBr + water (O); broken C-O in O=C(NCO)OCO 424.0, Br-H in hydrogen bromide (Br) 364.7; formed C-Br in O=C(NCO)OCBr 285.8, O-H in water (O) 496.4; ΔH 788.7 - 782.2 = 6.5 kJ/mol